Isomers (calculated, gas phase, 298.15 K, ±0.8 kJ/mol):

C6H12O

isomer,enthalpy above the lowest of these (kJ/mol)
CC(C)(C)/C=C/O,0
CC(C)(C)/C=C\O,7

C5H9ClO2S

isomer,enthalpy above the lowest of these (kJ/mol)
C[S@](=O)/C=C(\O)CCCl,0
C[S@](=O)/C=C(/O)CCCl,31